Bond lengths and angles, calculated (gas phase, atoms numbered as in the SMILES, hydrogens last)

CO[C@@H]1C[C@H](N(C)C)OC1=O:

{"bond": "C1-O2", "length_angstrom": 1.421}
{"bond": "O2-C3", "length_angstrom": 1.411}
{"bond": "C3-C4", "length_angstrom": 1.516}
{"bond": "C4-C5", "length_angstrom": 1.534}
{"bond": "C5-N6", "length_angstrom": 1.418}
{"bond": "N6-C7", "length_angstrom": 1.456}
{"bond": "N6-C8", "length_angstrom": 1.456}
{"bond": "C5-O9", "length_angstrom": 1.471}
{"bond": "O9-C10", "length_angstrom": 1.344}
{"bond": "C10=O11", "length_angstrom": 1.200}
{"bond": "C10-C3", "length_angstrom": 1.532}

{"angle": "C1-O2-C3", "value_degrees": 113.3}
{"angle": "O2-C3-C4", "value_degrees": 110.0}
{"angle": "O2-C3-C10", "value_degrees": 110.5}
{"angle": "C4-C3-C10", "value_degrees": 103.9}
{"angle": "C3-C4-C5", "value_degrees": 106.3}
{"angle": "C4-C5-N6", "value_degrees": 115.3}
{"angle": "C4-C5-O9", "value_degrees": 104.9}
{"angle": "N6-C5-O9", "value_degrees": 112.4}
{"angle": "C5-N6-C7", "value_degrees": 114.9}
{"angle": "C5-N6-C8", "value_degrees": 112.3}
{"angle": "C7-N6-C8", "value_degrees": 110.9}
{"angle": "C5-O9-C10", "value_degrees": 112.3}
{"angle": "O9-C10-O11", "value_degrees": 123.0}
{"angle": "O9-C10-C3", "value_degrees": 110.5}

CO[C@@H]1C[C@H](N)C(=O)O1:

{"bond": "C1-O2", "length_angstrom": 1.422}
{"bond": "O2-C3", "length_angstrom": 1.373}
{"bond": "C3-C4", "length_angstrom": 1.516}
{"bond": "C4-C5", "length_angstrom": 1.518}
{"bond": "C5-N6", "length_angstrom": 1.444}
{"bond": "C5-C7", "length_angstrom": 1.526}
{"bond": "C7=O8", "length_angstrom": 1.196}
{"bond": "C7-O9", "length_angstrom": 1.355}
{"bond": "O9-C3", "length_angstrom": 1.448}

{"angle": "C1-O2-C3", "value_degrees": 113.1}
{"angle": "O2-C3-C4", "value_degrees": 110.4}
{"angle": "O2-C3-O9", "value_degrees": 109.9}
{"angle": "C4-C3-O9", "value_degrees": 105.8}
{"angle": "C3-C4-C5", "value_degrees": 103.3}
{"angle": "C4-C5-N6", "value_degrees": 114.3}
{"angle": "C4-C5-C7", "value_degrees": 102.1}
{"angle": "N6-C5-C7", "value_degrees": 115.9}
{"angle": "C5-C7-O8", "value_degrees": 127.5}
{"angle": "C5-C7-O9", "value_degrees": 109.5}
{"angle": "O8-C7-O9", "value_degrees": 123.0}
{"angle": "C7-O9-C3", "value_degrees": 110.7}